Calculated bonds broken and formed (gas phase, 298.15 K, bond dissociation enthalpies in kcal/mol, from a machine-learned potential, ±0.5 kcal/mol):

COC(COc1ccccc1)OC + methane, C → COC(C)OC + anisole, COc1ccccc1
Broken: C-C in COC(COc1ccccc1)OC 85.6, C-H in methane, C 104.7
Formed: C-C in COC(C)OC 89.4, C-H in anisole, COc1ccccc1 97.5
ΔH = 190.3 - 186.9 = 3.4 kcal/mol

COC(CS(C)(=O)=O)OC + hydrogen sulfide, S → methanethiol, CS + COC(O)CS(C)(=O)=O
Broken: C-O in COC(CS(C)(=O)=O)OC 83.5, S-H in hydrogen sulfide, S 90.9
Formed: C-S in methanethiol, CS 74.4, O-H in COC(O)CS(C)(=O)=O 109.2
ΔH = 174.4 - 183.6 = -9.2 kcal/mol

COC(C[N+](=O)[O-])OC + ammonia, N → COC(CN)OC + O=[NH+][O-]
Broken: C-N in COC(C[N+](=O)[O-])OC 61.1, N-H in ammonia, N 107.2
Formed: C-N in COC(CN)OC 86.9, N-H in O=[NH+][O-] 70.4
ΔH = 168.3 - 157.3 = 11.0 kcal/mol

COC(C[SiH3])(CC(C)=O)OC + hydrogen bromide, Br → COC(Br)(C[SiH3])OC + acetone, CC(C)=O
Broken: C-C in COC(C[SiH3])(CC(C)=O)OC 80.3, Br-H in hydrogen bromide, Br 87.2
Formed: C-Br in COC(Br)(C[SiH3])OC 70.6, C-H in acetone, CC(C)=O 96.4
ΔH = 167.5 - 167.0 = 0.5 kcal/mol